Conformers of C=CCCCc1ccco1 (calculated, gas phase, atoms numbered as in the SMILES, hydrogens last, ±0.004 eV):

| conformer | shape | ΔE (eV) |
| --- | --- | --- |
| 1 | C1-C2-C3-C4 -118°; C2-C3-C4-C5 65°; C3-C4-C5-C6 60°; C4-C5-C6-C7 -117° | 0.000 |
| 2 | C1-C2-C3-C4 119°; C2-C3-C4-C5 177°; C3-C4-C5-C6 -63°; C4-C5-C6-C7 118° | 0.025 |
| 3 | C1-C2-C3-C4 118°; C2-C3-C4-C5 179°; C3-C4-C5-C6 62°; C4-C5-C6-C7 -118° | 0.028 |
| 4 | C1-C2-C3-C4 -119°; C2-C3-C4-C5 65°; C3-C4-C5-C6 178°; C4-C5-C6-C7 115° | 0.032 |
| 5 | C1-C2-C3-C4 0°; C2-C3-C4-C5 -180°; C3-C4-C5-C6 64°; C4-C5-C6-C7 -117° | 0.039 |